Conformers (calculated, isolated molecules, atoms numbered as in the SMILES, hydrogens last, ±0.4 kJ/mol)

**C[C@@H]1NC[C@@]([C@H](C)c2ccc3ccccc3n2)(P(C)C)CO1**

conformer: shape | ΔE (kJ/mol)
- 1: C4-C5-C6-C7 -165°; C5-C6-C8-C9 96°; C4-C5-P18-C19 -29°; C1 on C2 equatorial; C6 on C5 axial; P18 on C5 equatorial | 0.00
- 2: C4-C5-C6-C7 172°; C5-C6-C8-C9 84°; C4-C5-P18-C19 44°; C1 on C2 equatorial; C6 on C5 axial; P18 on C5 equatorial; hydrogen bond N3-H···N17 2.29 Å | 0.85
- 3: C4-C5-C6-C7 172°; C5-C6-C8-C9 -115°; C4-C5-P18-C19 -24°; C1 on C2 equatorial; C6 on C5 axial; P18 on C5 equatorial | 11.81
- 4: C4-C5-C6-C7 -42°; C5-C6-C8-C9 75°; C4-C5-P18-C19 165°; C1 on C2 equatorial; C6 on C5 axial; P18 on C5 equatorial | 19.55
- 5: C4-C5-C6-C7 -34°; C5-C6-C8-C9 72°; C4-C5-P18-C19 69°; C1 on C2 equatorial; C6 on C5 axial; P18 on C5 equatorial | 23.34

**C[C@@H]1NC[C@]([C@@H](C)c2ccc3ccccc3n2)(P(C)C)CO1**

- 1: C4-C5-C6-C7 71°; C5-C6-C8-C9 103°; C4-C5-P18-C19 -53° | 0.00
- 2: C4-C5-C6-C7 -174°; C5-C6-C8-C9 -81°; C4-C5-P18-C19 -41°; C1 on C2 equatorial; C6 on C5 equatorial; P18 on C5 axial | 1.16
- 3: C4-C5-C6-C7 -52°; C5-C6-C8-C9 99°; C4-C5-P18-C19 -56° | 2.94
- 4: C4-C5-C6-C7 159°; C5-C6-C8-C9 86°; C4-C5-P18-C19 -82°; C1 on C2 equatorial; C6 on C5 equatorial; P18 on C5 axial | 7.01
- 5: C4-C5-C6-C7 71°; C5-C6-C8-C9 121°; C4-C5-P18-C19 61° | 7.93

**C[C@@H]1NC[C@@H](C(F)(F)F)CO1**

- 1: C4-C5-C6-F7 -179°; C1 on C2 equatorial; C6 on C5 equatorial | 0.00
- 2: C4-C5-C6-F7 -59°; C1 on C2 equatorial; C6 on C5 equatorial | 10.51
- 3: C4-C5-C6-F7 54° | 20.31
- 4: C4-C5-C6-F7 -55° | 25.16
- 5: C4-C5-C6-F7 -174° | 31.22

**C[C@@H]1NC[C@H](C(F)(F)F)CO1**

- 1: C4-C5-C6-F7 179°; C1 on C2 axial; C6 on C5 equatorial | 0.00
- 2: C4-C5-C6-F7 66° | 6.17
- 3: C4-C5-C6-F7 174°; C1 on C2 equatorial; C6 on C5 axial | 6.29
- 4: C4-C5-C6-F7 63° | 13.43
- 5: C4-C5-C6-F7 -177° | 18.23

**C[C@@H]1NC[C@@H](C(N)=O)C[C@@H]1NS(=O)(=O)c1ccnnc1**

- 1: C4-C5-C6-N7 -12°; C5-C6-N7-H29 -176°; C9-C10-N11-S12 64°; C10-N11-S12-O13 15°; N11-S12-C15-C16 106°; C1 on C2 equatorial; C6 on C5 equatorial; N11 on C10 axial | 0.00
- 2: C4-C5-C6-N7 -127°; C5-C6-N7-H29 -8°; C9-C10-N11-S12 93°; C10-N11-S12-O13 178°; N11-S12-C15-C16 -103°; C1 on C2 equatorial; C6 on C5 equatorial; N11 on C10 axial | 0.83
- 3: C4-C5-C6-N7 -127°; C5-C6-N7-H29 -173°; C9-C10-N11-S12 98°; C10-N11-S12-O13 -180°; N11-S12-C15-C16 85°; C1 on C2 equatorial; C6 on C5 equatorial; N11 on C10 axial | 1.97
- 4: C4-C5-C6-N7 -110°; C5-C6-N7-H29 177°; C9-C10-N11-S12 110°; C10-N11-S12-O13 48°; N11-S12-C15-C16 -89°; C1 on C2 equatorial; C6 on C5 equatorial; N11 on C10 axial | 4.22
- 5: C4-C5-C6-N7 -123°; C5-C6-N7-H29 -175°; C9-C10-N11-S12 95°; C10-N11-S12-O13 -161°; N11-S12-C15-C16 87°; C1 on C2 equatorial; C6 on C5 equatorial; N11 on C10 axial | 4.46

**C[C@@H]1NC[C@H](C(N)=O)C[C@@H]1NS(=O)(=O)c1ccnnc1**

- 1: C4-C5-C6-N7 -6°; C5-C6-N7-H29 -176°; C9-C10-N11-S12 121°; C10-N11-S12-O13 27°; N11-S12-C15-C16 -38°; C1 on C2 equatorial; C6 on C5 axial; N11 on C10 axial; hydrogen bond N7-H···N3 2.23 Å | 0.00
- 2: C4-C5-C6-N7 -166°; C5-C6-N7-H29 174°; C9-C10-N11-S12 80°; C10-N11-S12-O13 -164°; N11-S12-C15-C16 87°; C1 on C2 equatorial; C6 on C5 axial; N11 on C10 axial | 6.43
- 3: C4-C5-C6-N7 78°; C5-C6-N7-H29 6°; C9-C10-N11-S12 110°; C10-N11-S12-O13 -145°; N11-S12-C15-C16 81°; C1 on C2 equatorial; C6 on C5 axial; N11 on C10 axial; hydrogen bond N11-H···O8 1.80 Å | 10.79
- 4: C4-C5-C6-N7 102°; C5-C6-N7-H29 8°; C9-C10-N11-S12 136°; C10-N11-S12-O13 48°; N11-S12-C15-C16 101°; C1 on C2 axial; C6 on C5 equatorial; N11 on C10 equatorial | 23.28
- 5: C4-C5-C6-N7 120°; C5-C6-N7-H29 176°; C9-C10-N11-S12 91°; C10-N11-S12-O13 -23°; N11-S12-C15-C16 88°; C1 on C2 axial; C6 on C5 equatorial; N11 on C10 equatorial | 26.68